Reaction thermochemistry, computed (gas phase, 298.15 K, ±2 to 5 kJ/mol)

reaction	type	ΔH (kJ/mol)	Gibbs energy of reaction (kJ/mol)	log10 K
CS(=O)(=O)c1cccc(S)n1 + O[N+](=O)[O-] = CS(=O)(=O)c1cc([N+](=O)[O-])cc(S)n1 + O	nitration of the aromatic ring with nitric acid	-106	-100	17.5
CS(=O)(=O)c1cccc(S)n1 + ClCl = CS(=O)(=O)c1nc(S)ccc1Cl + Cl	chlorination of the aromatic ring	-98	-95	16.7
COC(=O)CNS(=O)(=O)CC(N)=O + O = CO + NC(=O)CS(=O)(=O)NCC(=O)O	hydrolysis of the C(=O)-O bond	22	15	-2.7
COC(=O)CNS(=O)(=O)CC(N)=O + ClCl = COC(=O)CNS(=O)(=O)C(Cl)C(N)=O + Cl	chlorination of a saturated carbon	-97	-92	16.2
Fc1cnc(Cl)c2noc(C=CC(F)F)c12 + Cl = Fc1cnc(Cl)c2noc(C(Cl)CC(F)F)c12	addition of hydrogen chloride to the C=C bond	-47	0	-0.0
Fc1cnc(Cl)c2noc(C=CC(F)F)c12 + C=CC=C = Fc1cnc(Cl)c2noc(C3CC=CCC3C(F)F)c12	Diels-Alder reaction with 1,3-butadiene	-169	-104	18.3
N#CCN=CCCl + C = C#N + CCN=CCCl	exchange of groups with methane	19	17	-3.0
N#CCN=CCCl + ClCl = N#CC(Cl)N=CCCl + Cl	chlorination of a saturated carbon	-108	-105	18.4
Sc1cnc(Cl)cn1 + ClCl = Sc1cnc(Cl)c(Cl)n1 + Cl	chlorination of the aromatic ring	-117	-114	20.0
Sc1cnc(Cl)cn1 + ClCl = Sc1ncc(Cl)nc1Cl + Cl	chlorination of the aromatic ring	-124	-120	21.1
CC(=O)c1cnccc1C(C)(C)C + C#N = CC(C)(C)c1ccncc1C(C)(O)C#N	addition of hydrogen cyanide to the carbonyl group	-4	48	-8.4
CC(=O)c1cnccc1C(C)(C)C + O[N+](=O)[O-] = CC(=O)c1c(C(C)(C)C)ccnc1[N+](=O)[O-] + O	nitration of the aromatic ring with nitric acid	-109	-101	17.8
CS(=O)(=O)c1csc(CO)n1 + ClCl = CS(=O)(=O)c1csc(C(O)Cl)n1 + Cl	chlorination of a saturated carbon	-132	-127	22.2
CS(=O)(=O)c1csc(CO)n1 = CS(=O)(=O)c1csc(C=O)n1 + [H][H]	loss of hydrogen from the alcohol	73	38	-6.7
CC1(NC(=O)Nc2nc(Br)ncc2Cl)CCCCN1 + O[N+](=O)[O-] = CC1(NC(=O)Nc2nc(Br)nc([N+](=O)[O-])c2Cl)CCCCN1 + O	nitration of the aromatic ring with nitric acid	-81	-75	13.2